**Computed geometry and vibrations of CC(C)(C)CCCC(N)=O, C8H17NO (isolated molecules, Å, at the energy minimum)**

Vibrational wavenumbers, cm⁻¹: 26, 29, 63, 122, 172, 178, 229, 247, 268, 281, 308, 336, 339, 411, 418, 446, 506, 520, 611, 662, 753, 765, 837, 884, 948, 951, 960, 968, 983, 1027, 1059, 1072, 1102, 1110, 1181, 1215, 1260, 1285, 1295, 1313, 1341, 1357, 1400, 1403, 1410, 1426, 1430, 1472, 1479, 1486, 1492, 1493, 1496, 1514, 1514, 1525, 1628, 1767, 3000, 3020, 3023, 3029, 3034, 3047, 3058, 3079, 3094, 3097, 3099, 3102, 3106, 3111, 3117, 3610, 3752
Zero-point energy: 153.2 kcal/mol
Entropy at 298.15 K (vibrations below 60 cm^-1 counted as 60): 458.6 J/(mol K)
Rotational constants (GHz): 2.464, 0.610, 0.592

27
CC(C)(C)CCCC(N)=O
H -0.62 -2.53 -0.86
C 2.42 1.55 0.60
H -2.20 -1.75 1.71
C 2.28 0.56 -0.54
H -1.54 -1.53 -1.99
C -1.49 -1.87 -0.96
H -2.78 0.53 -1.14
H -0.36 0.62 -1.35
H 3.24 0.05 -0.62
H -2.65 0.99 0.56
O 2.17 1.26 1.76
H 1.33 -0.89 0.70
H -2.38 -2.46 -0.75
C 1.17 -0.45 -0.28
H 1.24 -1.24 -1.03
H -1.17 -0.37 2.14
C -1.40 -0.69 0.00
H -0.45 -1.88 1.56
H 3.11 3.01 -0.69
C -2.67 0.15 -0.13
H -0.22 1.06 0.35
C -0.21 0.21 -0.34
H -3.55 -0.45 0.11
H 3.05 3.45 0.98
C -1.29 -1.20 1.44
N 2.84 2.79 0.25
H 2.12 1.09 -1.48